Geometry (computed, gas phase, Å, at the energy minimum):

34
C16H16N2
H 0.9759 -3.1917 2.3114
H 0.5688 0.7086 -0.5323
C 2.2896 1.8829 -0.8347
C 3.2789 1.0536 -0.0651
C -2.6617 0.2223 0.6997
C 0.9895 1.5980 -0.9816
C 2.6002 -1.3714 -0.0421
C 2.6729 -0.1433 0.6126
C 1.9918 -2.4652 0.5645
H 2.6834 2.7828 -1.2988
H -2.6946 0.1692 1.7806
H 1.9442 -3.4114 0.0442
H 3.7645 1.6936 0.6766
H 4.0712 0.7340 -0.7478
C 1.5143 -1.1207 2.4997
H -4.3412 -2.4848 0.0065
H 1.0956 -1.0178 3.4910
H 2.1706 0.9204 2.4049
C -1.9038 1.2086 0.0822
H 3.0191 -1.4696 -1.0356
H -3.8894 -1.9061 1.4901
H -2.6038 0.4995 -3.1419
C -3.3502 -0.5901 -1.4495
C -2.6108 0.4089 -2.0648
H -3.9221 -1.2840 -2.0524
H -1.3520 1.9193 0.6830
N -1.1442 2.3282 -1.9739
C -1.8571 1.3053 -1.3085
C 0.1134 2.4583 -1.7718
C 2.1232 -0.0303 1.8888
N -4.1952 -1.6588 0.5632
C -3.3848 -0.6981 -0.0579
H 0.5971 3.2919 -2.2784
C 1.4467 -2.3420 1.8376

Structure: Nc1ccc(/N=C\C=C\Cc2ccccc2)cc1